# Conformers of ON[C@H]1N[C@H]2CC[C@@H]2C[C@H]1O, computed (isolated molecules, atoms numbered as in the SMILES, hydrogens last, ±0.004 eV)

| conformer | shape | ΔE (eV) |
| --- | --- | --- |
| 1 | H12-O1-N2-C3 123°; O1-N2-C3-N4 53°; C9-C10-O11-H25 79°; N2 on C3 equatorial; C6 on C5 equatorial; C7 on C8 equatorial; O11 on C10 axial | 0.000 |
| 2 | H12-O1-N2-C3 128°; O1-N2-C3-N4 158°; C9-C10-O11-H25 162°; N2 on C3 equatorial; C6 on C5 equatorial; C7 on C8 equatorial; O11 on C10 axial | 0.020 |
| 3 | H12-O1-N2-C3 -123°; O1-N2-C3-N4 63°; C9-C10-O11-H25 146°; N2 on C3 equatorial; C6 on C5 equatorial; C7 on C8 equatorial; O11 on C10 axial | 0.102 |
| 4 | H12-O1-N2-C3 -50°; O1-N2-C3-N4 62°; C9-C10-O11-H25 162°; N2 on C3 equatorial; C6 on C5 equatorial; C7 on C8 equatorial; O11 on C10 axial; hydrogen bond O1-H···N4 2.16 Å | 0.104 |
| 5 | H12-O1-N2-C3 123°; O1-N2-C3-N4 65°; C9-C10-O11-H25 -161°; N2 on C3 equatorial; C6 on C5 equatorial; C7 on C8 equatorial; O11 on C10 axial | 0.104 |